Effects of one substituent, calculated (gas phase, 298.15 K, machine-learned potential, ±0.5 kcal/mol):

Bond dissociation enthalpy:

substituent      molecule                          product                                   bond dissociation enthalpy (kcal/mol)
carbamoyl        NC(=O)c1cccc(CCC(F)(F)F)c1        NC(=O)c1[c]ccc(CCC(F)(F)F)c1 + [H]        111.2
dimethylamino    CN(C)c1cccc(CCC(F)(F)F)c1         CN(C)c1[c]ccc(CCC(F)(F)F)c1 + [H]         111.6
tert-butyl       CC(C)(C)c1cccc(CCC(F)(F)F)c1      CC(C)(C)c1[c]ccc(CCC(F)(F)F)c1 + [H]      111.7
acetyl           CC(=O)c1cccc(CCC(F)(F)F)c1        CC(=O)c1[c]ccc(CCC(F)(F)F)c1 + [H]        112.2
isopropyl        CC(C)c1cccc(CCC(F)(F)F)c1         CC(C)c1[c]ccc(CCC(F)(F)F)c1 + [H]         112.4
cyclopropyl      FC(F)(F)CCc1cccc(C2CC2)c1         FC(F)(F)CCc1cc[c]c(C2CC2)c1 + [H]         112.4
hydroxymethyl    OCc1cccc(CCC(F)(F)F)c1            OCc1[c]ccc(CCC(F)(F)F)c1 + [H]            112.5
methylthio       CSc1cccc(CCC(F)(F)F)c1            CSc1[c]ccc(CCC(F)(F)F)c1 + [H]            112.5
vinyl            C=Cc1cccc(CCC(F)(F)F)c1           C=Cc1[c]ccc(CCC(F)(F)F)c1 + [H]           112.5
aminomethyl      NCc1cccc(CCC(F)(F)F)c1            NCc1[c]ccc(CCC(F)(F)F)c1 + [H]            112.9
ethyl            CCc1cccc(CCC(F)(F)F)c1            CCc1[c]ccc(CCC(F)(F)F)c1 + [H]            112.9
methyl           Cc1cccc(CCC(F)(F)F)c1             Cc1[c]ccc(CCC(F)(F)F)c1 + [H]             112.9
phenyl           FC(F)(F)CCc1cccc(-c2ccccc2)c1     FC(F)(F)CCc1cc[c]c(-c2ccccc2)c1 + [H]     112.9
methoxy          COc1cccc(CCC(F)(F)F)c1            COc1[c]ccc(CCC(F)(F)F)c1 + [H]            112.9
H                FC(F)(F)CCc1ccccc1                FC(F)(F)CCc1cc[c]cc1 + [H]                113.1
mercapto         FC(F)(F)CCc1cccc(S)c1             FC(F)(F)CCc1cc[c]c(S)c1 + [H]             113.2
acetamido        CC(=O)Nc1cccc(CCC(F)(F)F)c1       CC(=O)Nc1[c]ccc(CCC(F)(F)F)c1 + [H]       113.3
amino            Nc1cccc(CCC(F)(F)F)c1             Nc1[c]ccc(CCC(F)(F)F)c1 + [H]             113.6
hydroxy          Oc1cccc(CCC(F)(F)F)c1             Oc1[c]ccc(CCC(F)(F)F)c1 + [H]             113.6
formyl           O=Cc1cccc(CCC(F)(F)F)c1           O=Cc1[c]ccc(CCC(F)(F)F)c1 + [H]           113.8
methoxycarbonyl  COC(=O)c1cccc(CCC(F)(F)F)c1       COC(=O)c1[c]ccc(CCC(F)(F)F)c1 + [H]       114.1
carboxy          O=C(O)c1cccc(CCC(F)(F)F)c1        O=C(O)c1[c]ccc(CCC(F)(F)F)c1 + [H]        114.2
ethynyl          C#Cc1cccc(CCC(F)(F)F)c1           C#Cc1[c]ccc(CCC(F)(F)F)c1 + [H]           114.3
acetoxy          CC(=O)Oc1cccc(CCC(F)(F)F)c1       CC(=O)Oc1[c]ccc(CCC(F)(F)F)c1 + [H]       114.4
bromo            FC(F)(F)CCc1cccc(Br)c1            FC(F)(F)CCc1cc[c]c(Br)c1 + [H]            114.4
trifluoromethyl  FC(F)(F)CCc1cccc(C(F)(F)F)c1      FC(F)(F)CCc1cc[c]c(C(F)(F)F)c1 + [H]      114.6
methylsulfonyl   CS(=O)(=O)c1cccc(CCC(F)(F)F)c1    CS(=O)(=O)c1[c]ccc(CCC(F)(F)F)c1 + [H]    114.8
chloro           FC(F)(F)CCc1cccc(Cl)c1            FC(F)(F)CCc1cc[c]c(Cl)c1 + [H]            114.9
cyano            N#Cc1cccc(CCC(F)(F)F)c1           N#Cc1[c]ccc(CCC(F)(F)F)c1 + [H]           114.9
fluoro           Fc1cccc(CCC(F)(F)F)c1             Fc1[c]ccc(CCC(F)(F)F)c1 + [H]             115.6
nitro            O=[N+]([O-])c1cccc(CCC(F)(F)F)c1  O=[N+]([O-])c1[c]ccc(CCC(F)(F)F)c1 + [H]  115.9

substituent        molecule                product                         bond dissociation enthalpy (kcal/mol)
diazomethyl        CC(C=[N+]=[N-])CC1CC1   [CH3] + [N-]=[N+]=C[CH]CC1CC1   63.6
vinyl              C=CC(C)CC1CC1           C=C[CH]CC1CC1 + [CH3]           75.1
phenyl             CC(CC1CC1)c1ccccc1      [CH3] + [CH](CC1CC1)c1ccccc1    77.9
ethynyl            C#CC(C)CC1CC1           C#C[CH]CC1CC1 + [CH3]           78.6
formyl             CC(C=O)CC1CC1           [CH3] + O=C[CH]CC1CC1           79.6
dimethylamino      CC(CC1CC1)N(C)C         [CH3] + CN(C)[CH]CC1CC1         81.2
acetyl             CC(=O)C(C)CC1CC1        CC(=O)[CH]CC1CC1 + [CH3]        81.4
methylthio         CSC(C)CC1CC1            CS[CH]CC1CC1 + [CH3]            82.5
cyano              CC(C#N)CC1CC1           [CH3] + N#C[CH]CC1CC1           82.6
carboxy            CC(CC1CC1)C(=O)O        [CH3] + O=C(O)[CH]CC1CC1        83.1
amino              CC(N)CC1CC1             [CH3] + N[CH]CC1CC1             83.2
acetamido          CC(=O)NC(C)CC1CC1       CC(=O)N[CH]CC1CC1 + [CH3]       83.5
carbamoyl          CC(CC1CC1)C(N)=O        [CH3] + NC(=O)[CH]CC1CC1        83.7
mercapto           CC(S)CC1CC1             [CH3] + S[CH]CC1CC1             83.9
methoxycarbonyl    COC(=O)C(C)CC1CC1       COC(=O)[CH]CC1CC1 + [CH3]       83.9
tert-butyl         CC(CC1CC1)C(C)(C)C      [CH3] + CC(C)(C)[CH]CC1CC1      86.2
methoxy            COC(C)CC1CC1            CO[CH]CC1CC1 + [CH3]            86.5
cyclopropyl        CC(CC1CC1)C1CC1         [CH3] + [CH](CC1CC1)C1CC1       87.0
hydroxy            CC(O)CC1CC1             [CH3] + O[CH]CC1CC1             87.1
isopropyl          CC(C)C(C)CC1CC1         CC(C)[CH]CC1CC1 + [CH3]         87.4
ethyl              CCC(C)CC1CC1            CC[CH]CC1CC1 + [CH3]            88.1
methyl             CC(C)CC1CC1             [CH3] + C[CH]CC1CC1             88.2
hydroxymethyl      CC(CO)CC1CC1            [CH3] + OC[CH]CC1CC1            88.8
nitro              CC(CC1CC1)[N+](=O)[O-]  [CH3] + O=[N+]([O-])[CH]CC1CC1  88.8
aminomethyl        CC(CN)CC1CC1            [CH3] + NC[CH]CC1CC1            88.9
benzyl             CC(Cc1ccccc1)CC1CC1     [CH3] + [CH](Cc1ccccc1)CC1CC1   89.0
chloro             CC(Cl)CC1CC1            [CH3] + Cl[CH]CC1CC1            89.1
H                  CCCC1CC1                [CH3] + [CH2]CC1CC1             89.4
bromo              CC(Br)CC1CC1            [CH3] + Br[CH]CC1CC1            90.0
methylsulfonyl     CC(CC1CC1)S(C)(=O)=O    [CH3] + CS(=O)(=O)[CH]CC1CC1    90.1
acetoxy            CC(=O)OC(C)CC1CC1       CC(=O)O[CH]CC1CC1 + [CH3]       90.3
trifluoromethyl    CC(CC1CC1)C(F)(F)F      [CH3] + FC(F)(F)[CH]CC1CC1      91.2
phosphonooxy       CC(CC1CC1)OP(=O)(O)O    [CH3] + O=P(O)(O)O[CH]CC1CC1    91.5
methylsulfonyloxy  CC(CC1CC1)OS(C)(=O)=O   [CH3] + CS(=O)(=O)O[CH]CC1CC1   92.5
fluoro             CC(F)CC1CC1             [CH3] + F[CH]CC1CC1             92.6

Proton affinity:

substituent      molecule                       product                      proton affinity (kcal/mol)
nitro            O=[N+]([O-])c1ccnc(S)c1        O=[N+]([O-])c1cc[nH+]c(S)c1  208.0
cyano            N#Cc1ccnc(S)c1                 N#Cc1cc[nH+]c(S)c1           209.0
trifluoromethyl  FC(F)(F)c1ccnc(S)c1            FC(F)(F)c1cc[nH+]c(S)c1      212.1
methylsulfonyl   CS(=O)(=O)c1ccnc(S)c1          CS(=O)(=O)c1cc[nH+]c(S)c1    212.7
formyl           O=Cc1ccnc(S)c1                 O=Cc1cc[nH+]c(S)c1           214.6
fluoro           Fc1ccnc(S)c1                   Fc1cc[nH+]c(S)c1             216.2
carboxy          O=C(O)c1ccnc(S)c1              O=C(O)c1cc[nH+]c(S)c1        216.2
chloro           Sc1cc(Cl)ccn1                  Sc1cc(Cl)cc[nH+]1            216.8
bromo            Sc1cc(Br)ccn1                  Sc1cc(Br)cc[nH+]1            217.2
acetyl           CC(=O)c1ccnc(S)c1              CC(=O)c1cc[nH+]c(S)c1        217.7
carbamoyl        NC(=O)c1ccnc(S)c1              NC(=O)c1cc[nH+]c(S)c1        217.9
methoxycarbonyl  COC(=O)c1ccnc(S)c1             COC(=O)c1cc[nH+]c(S)c1       218.8
ethynyl          C#Cc1ccnc(S)c1                 C#Cc1cc[nH+]c(S)c1           219.8
H                2-mercaptopyridine, Sc1ccccn1  Sc1cccc[nH+]1                219.9
mercapto         Sc1ccnc(S)c1                   Sc1cc[nH+]c(S)c1             221.3
acetoxy          CC(=O)Oc1ccnc(S)c1             CC(=O)Oc1cc[nH+]c(S)c1       222.9
hydroxy          Oc1ccnc(S)c1                   Oc1cc[nH+]c(S)c1             223.3
methyl           Cc1ccnc(S)c1                   Cc1cc[nH+]c(S)c1             223.7
vinyl            C=Cc1ccnc(S)c1                 C=Cc1cc[nH+]c(S)c1           223.8
ethyl            CCc1ccnc(S)c1                  CCc1cc[nH+]c(S)c1            224.4
hydroxymethyl    OCc1ccnc(S)c1                  OCc1cc[nH+]c(S)c1            224.9
isopropyl        CC(C)c1ccnc(S)c1               CC(C)c1cc[nH+]c(S)c1         225.2
methylthio       CSc1ccnc(S)c1                  CSc1cc[nH+]c(S)c1            225.2
aminomethyl      NCc1ccnc(S)c1                  NCc1cc[nH+]c(S)c1            225.4
phenyl           Sc1cc(-c2ccccc2)ccn1           Sc1cc(-c2ccccc2)cc[nH+]1     225.5
tert-butyl       CC(C)(C)c1ccnc(S)c1            CC(C)(C)c1cc[nH+]c(S)c1      225.9
methoxy          COc1ccnc(S)c1                  COc1cc[nH+]c(S)c1            226.4
cyclopropyl      Sc1cc(C2CC2)ccn1               Sc1cc(C2CC2)cc[nH+]1         226.5
benzyl           Sc1cc(Cc2ccccc2)ccn1           Sc1cc(Cc2ccccc2)cc[nH+]1     226.5
acetamido        CC(=O)Nc1ccnc(S)c1             CC(=O)Nc1cc[nH+]c(S)c1       227.9
amino            Nc1ccnc(S)c1                   Nc1cc[nH+]c(S)c1             231.1
dimethylamino    CN(C)c1ccnc(S)c1               CN(C)c1cc[nH+]c(S)c1         236.1